Calculated electron affinities of radicals (gas phase, 298.15 K, ±0.5 kcal/mol)

radical: anion; electron affinity (kcal/mol)
- CCCC(=O)[CH]N(C)C: CCCC(=O)[CH-]N(C)C; 28.6
- CSCOC(=O)[C](O)S: CSCOC(=O)[C-](O)S; 39.9
- CC[CH]C(=O)CN(C)C: CC[CH-]C(=O)CN(C)C; 41.4
- [CH2]C(=O)Nc1cccc(C=CCC=C)c1: C=CCC=Cc1cccc(NC([CH2-])=O)c1; 46.7
- [CH2]C(=O)c1ccc(Cl)cc1C(F)(F)F: [CH2-]C(=O)c1ccc(Cl)cc1C(F)(F)F; 56.1
- [CH2]C(=O)Oc1coc(C=O)n1: [CH2-]C(=O)Oc1coc(C=O)n1; 59.3
- N#Cc1cccc(OCC[O])c1: N#Cc1cccc(OCC[O-])c1; 62.0
- C=CCC=Cc1cccc([N]C(C)=O)c1: C=CCC=Cc1cccc([N-]C(C)=O)c1; 63.4
- CSCOC(=O)C(O)[S]: CSCOC(=O)C(O)[S-]; 68.4
- NC1=NC(=O)[N]C=C1c1ccncc1: Nc1nc(=O)[n-]cc1-c1ccncc1; 79.5
- [NH]c1nc(=O)[nH]cc1-c1ccncc1: [NH-]c1nc(=O)[nH]cc1-c1ccncc1; 81.1
- COc1coc(S([NH])(=O)=O)c1: COc1coc(S([NH-])(=O)=O)c1; 82.5
- [O]S(=O)(=O)OCCc1ccccc1: O=S(=O)([O-])OCCc1ccccc1; 113.0